# Geometry (computed, gas phase, Å, at the energy minimum)

21
C7H12OS
O 2.480 -1.820 -1.792
H 1.469 0.875 1.669
H -2.792 -0.523 0.617
H 0.482 -1.554 -2.277
H 2.627 -0.939 -2.150
C -1.778 1.324 0.607
C -2.742 0.486 0.228
S 1.293 1.184 -1.718
C 0.932 0.424 -0.326
H -0.749 1.606 2.450
H -3.508 0.787 -0.471
C 0.784 -1.068 -0.207
C 1.111 -1.881 -1.445
H 0.866 2.254 0.747
H -0.253 -1.266 0.086
C -0.681 0.974 1.562
H -0.796 -0.057 1.896
H -1.755 2.327 0.193
C 0.711 1.196 0.948
H 1.408 -1.402 0.628
H 0.892 -2.928 -1.247

Structure: C=CCCC(=S)CCO

14
C5H7ClS
S 2.217 2.464 1.561
C 0.082 0.947 0.658
H 0.609 -1.123 0.314
H -2.165 -1.726 -2.051
C 1.192 1.228 1.624
H 1.355 0.022 -0.801
Cl 1.313 0.002 2.864
H -0.824 0.705 1.216
C 0.429 -0.223 -0.275
C -0.670 -0.469 -1.259
H -0.092 1.849 0.074
H -1.173 -2.422 -0.655
H -0.897 0.341 -1.945
C -1.375 -1.597 -1.325

Structure: C=CCCC(=S)Cl

26
C11H13NS
H -2.711 -3.666 -1.480
C -1.695 -1.948 -1.866
H 0.342 0.388 -3.251
H -2.202 -2.025 0.221
C -1.644 -1.500 -0.544
S 1.583 2.303 -1.896
H 1.375 1.017 4.918
C -0.892 -0.387 -0.208
H 2.661 1.270 1.013
H -1.005 -1.576 -3.869
H -0.327 1.847 1.072
C 1.671 1.107 1.445
C 1.663 1.506 2.886
H 1.140 -0.360 3.708
C 0.651 1.495 -0.816
C -0.970 -1.246 -2.839
C -0.157 0.321 -1.171
C 0.665 1.934 0.627
C -0.218 -0.143 -2.495
H 1.895 2.544 3.102
H 0.956 2.981 0.663
N -2.489 -3.024 -2.220
H -0.878 -0.077 0.827
H -2.238 -3.486 -3.077
C 1.375 0.680 3.891
H 1.450 0.043 1.356

Structure: C=CCCC(=S)c1ccc(N)cc1

28
C12H14OS
C -0.423 0.433 -0.169
S -1.077 -3.506 -0.621
C -2.247 -0.917 0.604
H 0.509 0.560 -0.699
H 2.077 -2.844 -0.085
H 3.586 -2.299 -2.082
C 0.851 -1.820 -1.507
C 2.059 -1.858 -0.554
C 4.162 -0.592 -1.024
C -0.977 1.553 0.445
H -2.735 -1.880 0.663
C -2.810 0.182 1.212
H -1.220 3.718 2.175
C -2.178 1.429 1.138
O -2.809 2.446 1.766
C -1.036 -0.821 -0.106
H 3.945 0.115 -0.233
C -2.203 3.724 1.701
C 3.339 -1.606 -1.284
H 5.075 -0.447 -1.583
H -0.468 2.501 0.373
H -2.863 4.393 2.242
H 0.943 -2.629 -2.229
H 0.850 -0.879 -2.058
C -0.439 -2.004 -0.749
H 1.937 -1.122 0.242
H -2.108 4.061 0.668
H -3.742 0.108 1.753

Structure: C=CCCC(=S)c1ccc(OC)cc1